Computed positions (Å) and forces (eV/Å, ±0.009), one bond to hydrogen stretched or pressed. Atoms in the order of the SMILES, hydrogens last

| molecule | bond | relaxed length (Å) | length (Å) | force on H, away from its neighbour (eV/Å) | energy above the relaxed shape (eV) |
| --- | --- | --- | --- | --- | --- |
| CC(=O)O[C@@H]1C[C@H]1/C=C\OC(F)(F)F | C6–H20 | 1.078 | 1.185 | -2.792 | 0.165 |
| O=C(/C=C/CCO)OCC1CC1 | C12–H25 | 1.078 | 0.949 | 6.710 | 0.381 |

**CC(=O)O[C@@H]1C[C@H]1/C=C\OC(F)(F)F**

Positions:
C1 3.551 -1.723 0.359
C2 2.060 -1.669 0.482
O3 1.435 -1.636 1.508
O4 1.478 -1.659 -0.742
C5 0.071 -1.575 -0.719
C6 -0.555 -1.135 -1.987
C7 -0.543 -0.208 -0.779
C8 -1.786 0.048 -0.042
C9 -2.111 1.204 0.523
O10 -1.241 2.285 0.429
C11 -1.638 3.406 1.057
F12 -1.819 3.217 2.365
F13 -0.704 4.320 0.887
F14 -2.789 3.877 0.571
H15 3.907 -0.807 -0.108
H16 3.990 -1.829 1.345
H17 3.843 -2.555 -0.278
H18 -0.403 -2.324 -0.103
H19 -1.495 -1.586 -2.269
H20 0.174 -0.856 -2.879
H21 0.162 0.609 -0.830
H22 -2.501 -0.757 0.060
H23 -3.025 1.379 1.069

Forces:
C1 0.025 -0.003 0.027
C2 -0.013 -0.002 0.023
O3 0.004 -0.003 -0.016
O4 0.002 -0.004 0.018
C5 0.084 0.018 -0.067
C6 1.578 0.637 -1.930
C7 0.030 0.034 -0.050
C8 -0.009 -0.019 -0.022
C9 -0.009 0.035 0.021
O10 -0.011 -0.001 0.009
C11 0.018 -0.024 -0.010
F12 -0.003 0.006 -0.006
F13 -0.003 0.007 0.001
F14 -0.005 0.001 0.005
H15 0.001 0.001 -0.003
H16 -0.015 0.005 -0.027
H17 -0.004 0.002 0.000
H18 -0.012 -0.020 -0.007
H19 0.054 0.026 -0.068
H20 -1.718 -0.678 2.094
H21 -0.006 -0.014 0.014
H22 0.000 0.003 0.004
H23 0.010 -0.005 -0.009

**O=C(/C=C/CCO)OCC1CC1**

Positions:
O1 -0.491 0.943 -1.406
C2 -0.293 -0.130 -0.887
C3 -1.247 -0.844 -0.011
C4 -2.450 -0.322 0.240
C5 -3.472 -0.936 1.138
C6 -3.626 -0.121 2.419
O7 -2.453 -0.142 3.209
O8 0.838 -0.837 -1.035
C9 1.838 -0.223 -1.875
C10 2.587 0.855 -1.162
C11 3.661 0.462 -0.191
C12 4.034 1.053 -1.521
H13 -0.939 -1.799 0.393
H14 -2.682 0.640 -0.207
H15 -3.190 -1.956 1.398
H16 -4.438 -0.965 0.629
H17 -3.912 0.907 2.173
H18 -4.412 -0.549 3.037
H19 -1.725 0.168 2.666
H20 1.351 0.158 -2.770
H21 2.506 -1.041 -2.139
H22 2.013 1.742 -0.939
H23 3.794 1.071 0.690
H24 3.833 -0.594 -0.045
H25 4.365 1.942 -1.542
H26 4.460 0.392 -2.262

Forces:
O1 -0.001 -0.005 -0.003
C2 0.027 0.011 -0.005
C3 -0.051 0.000 0.012
C4 0.018 -0.015 0.007
C5 0.001 0.009 -0.025
C6 -0.007 -0.008 0.011
O7 -0.018 -0.009 0.020
O8 -0.006 0.002 -0.012
C9 -0.006 0.013 0.031
C10 -0.002 -0.078 -0.024
C11 -0.023 -0.049 -0.002
C12 -2.246 -6.137 0.091
H13 0.010 0.007 0.002
H14 -0.003 0.002 -0.005
H15 0.003 -0.011 0.002
H16 -0.001 0.000 0.000
H17 0.000 0.006 -0.003
H18 0.009 0.002 0.003
H19 0.022 0.008 -0.015
H20 0.002 0.001 -0.004
H21 0.001 0.001 0.002
H22 0.004 0.015 0.003
H23 0.005 0.000 -0.012
H24 -0.012 0.014 0.007
H25 2.326 6.293 -0.115
H26 -0.051 -0.072 0.031